## Bonds broken and formed, computed (gas phase, 298.15 K, bond dissociation enthalpies in kJ/mol, ±2 kJ/mol)

C=CC(O)C1CC1 + OO (hydrogen peroxide) -> C=CC(O)O + OC1CC1 (hydroxycyclopropane); broken C-C in C=CC(O)C1CC1 336.1, O-O in OO (hydrogen peroxide) 209.5; formed C-O in C=CC(O)O 348.8, C-O in OC1CC1 (hydroxycyclopropane) 429.6; ΔH 545.6 - 778.4 = -232.8 kJ/mol